# Proton affinities of CCC1C=C1CN (computed, gas phase, 298.15 K, ±0.4 kcal/mol)

ion formed	atom	proton affinity (kcal/mol)
CCC1C=C1C[NH3+]	N	217.1